Calculated vibrations (gas phase, harmonic)

CO[C@H]1CS[C@@H](C)[C@@H](S(N)(=O)=O)C1, C7H15NO3S2:

Harmonic vibrations (cm^-1): 51, 63, 87, 110, 128, 177, 199, 211, 223, 235, 243, 286, 294, 315, 367, 375, 401, 418, 475, 490, 507, 568, 613, 652, 703, 780, 796, 840, 881, 896, 942, 989, 1010, 1018, 1061, 1089, 1098, 1135, 1146, 1166, 1172, 1184, 1188, 1219, 1244, 1254, 1273, 1285, 1335, 1339, 1372, 1394, 1398, 1404, 1426, 1472, 1481, 1494, 1504, 1504, 1511, 1518, 1592, 2987, 3004, 3052, 3060, 3064, 3064, 3068, 3083, 3114, 3124, 3132, 3139, 3142, 3533, 3645
Zero-point energy: 6.312 eV
Entropy at 298.15 K (vibrations below 60 cm^-1 counted as 60): 498.9 J/(mol K)
Rotational constants (GHz): 0.845, 0.483, 0.357

CO[C@H]1CS[C@](CS[C@]2(C(C)C)CC[C@@H](CCO)C2)(S(C)(=O)=O)N1, C16H31NO4S3:

Harmonic vibrations (cm^-1): 30, 34, 37, 48, 61, 67, 79, 86, 100, 108, 122, 126, 147, 147, 158, 165, 176, 208, 219, 223, 229, 238, 242, 250, 266, 282, 290, 312, 321, 337, 348, 370, 386, 407, 430, 446, 452, 473, 477, 495, 519, 525, 554, 566, 590, 611, 647, 672, 710, 730, 784, 790, 809, 824, 827, 856, 867, 884, 906, 927, 929, 939, 964, 971, 974, 975, 978, 980, 1004, 1008, 1040, 1040, 1065, 1074, 1101, 1108, 1116, 1122, 1138, 1151, 1154, 1167, 1175, 1176, 1186, 1192, 1210, 1223, 1226, 1241, 1252, 1263, 1279, 1284, 1296, 1307, 1314, 1334, 1336, 1340, 1345, 1349, 1352, 1362, 1369, 1382, 1382, 1399, 1414, 1415, 1441, 1448, 1450, 1468, 1471, 1478, 1480, 1482, 1486, 1494, 1498, 1501, 1502, 1510, 1513, 1518, 1521, 1526, 2992, 2995, 3001, 3005, 3013, 3017, 3025, 3030, 3034, 3045, 3046, 3055, 3058, 3068, 3073, 3080, 3082, 3090, 3094, 3102, 3108, 3110, 3114, 3116, 3147, 3151, 3152, 3172, 3193, 3559, 3768
Zero-point energy: 12.812 eV
Entropy at 298.15 K (vibrations below 60 cm^-1 counted as 60): 746.3 J/(mol K)
Rotational constants (GHz): 0.232, 0.188, 0.140